# Geometry, calculated (gas phase, Å, at the energy minimum)

28
C9H16N2O
H -0.527 1.217 -1.416
C -0.199 0.302 1.117
H 0.659 -1.217 2.521
C -0.540 0.113 -1.359
H -2.512 1.337 -0.084
N 1.201 0.696 3.024
H -3.502 -0.114 0.124
C -2.478 0.241 0.013
H 0.289 -1.379 -0.115
C -1.671 -0.113 1.256
H 2.525 -0.395 -0.137
H 2.086 0.701 -2.736
C 0.596 -0.153 2.293
H 1.869 1.198 -0.466
H 2.343 -1.002 -2.432
H 0.045 -1.517 -2.599
H 2.295 0.782 4.532
N -1.889 -0.386 -1.171
H -0.130 1.393 1.068
C 0.337 -0.285 -0.183
C 1.708 -0.155 -2.180
H -1.723 -1.194 1.412
H -0.062 -0.002 -3.495
O 1.890 0.048 4.066
H -2.456 -0.177 -1.983
H -2.111 0.370 2.129
C 0.232 -0.444 -2.544
C 1.726 0.133 -0.655
SMILES: O/N=C/[C@@H]1CCN[C@@H]2CCC[C@@H]12

28
C9H16N2O
H -2.502 -0.875 0.636
H 2.641 1.134 0.824
C -0.326 -1.216 0.203
C 1.643 -0.486 1.565
H 0.210 -2.075 -0.210
H -1.091 1.357 0.626
H 2.157 2.460 -1.150
C -0.040 2.431 -0.944
H -0.243 -0.332 -1.744
H 0.110 3.155 -0.147
O -3.552 -2.828 -0.131
C -0.901 1.249 -0.441
C -0.065 -0.013 -0.713
N -2.156 -2.695 -0.241
H 2.271 -1.291 1.153
C -1.775 -1.573 0.225
H 2.069 -0.223 -1.104
H 0.122 -1.875 2.205
N 1.715 0.731 0.767
C 1.306 1.816 -1.375
H -3.704 -3.697 -0.508
H 1.316 1.621 -2.448
H -0.515 2.954 -1.773
C 1.377 0.490 -0.632
C 0.200 -0.959 1.617
H -0.403 -0.196 2.113
H -1.867 1.199 -0.942
H 2.003 -0.266 2.570
SMILES: O/N=C/[C@@H]1CCN[C@@H]2CCC[C@H]12